Acidities of CC(=O)NC1CCCC1Cl (computed, gas phase, 298.15 K, ±0.02 eV)

ion formed,atom,deprotonation enthalpy (eV)
CC(=O)[N-]C1CCCC1Cl,N,15.276
[CH2-]C(=O)NC1CCCC1Cl,C,16.114